## Deprotonation enthalpies, computed (isolated molecules, 298.15 K, ±0.5 kcal/mol)

### CC(=CP(C)C)S(C)=O

ion formed	atom	deprotonation enthalpy (kcal/mol)
[CH2-]S(=O)C(C)=CP(C)C	C	370.0

### CC(=CS(C)=O)C(N)=O

ion formed	atom	deprotonation enthalpy (kcal/mol)
CC(=CS(C)=O)C([NH-])=O	N	344.3
[CH2-]S(=O)C=C(C)C(N)=O	C	360.2